# Heats of reaction (calculated, gas phase, 298.15 K, ±2 kJ/mol)

| reaction | ΔH (kJ/mol) | ΔG (kJ/mol) |
| --- | --- | --- |
| COC(=O)C=CCO + C=CC=C = COC(=O)C1CC=CCC1CO | -167.8 | -101.6 |
| COCC=CCO + ClCl = COCC=CC(O)Cl + Cl | -143.7 | -135.1 |
| N#CCC=CCO + C = C=CCO + CCC#N | 17.5 | 9.6 |
| NC(=O)C=CCO + O = N + O=C(O)C=CCO | 4.2 | 3.3 |
| OCC=CCO + BrBr = OCC(Br)C(Br)CO | -129.5 | -76.7 |
| OCC=COc1ccccc1 + O = OCCC(O)Oc1ccccc1 | -80.0 | -28.2 |
| C#CC=CCOO + C = C#CC=CC + COO | 14.6 | 5.9 |
| C#CCC=CCOO + Br = C#CCCC(Br)COO | -75.4 | -28.0 |
| C=CC=CCOO + C=CC=C = C=CC1CC=CCC1COO | -148.2 | -86.5 |
| C=CCC=CCOO + [H][H] = C=CCCCCOO | -117.9 | -81.4 |
| CC(=O)CC=CCOO + C#N = CC(O)(C#N)CC=CCOO | -45.2 | 1.4 |
| CC(C)(C)C=CCOO + BrBr = CC(C)(C)C(Br)C(Br)COO | -102.3 | -51.5 |